# Calculated conformers (gas phase, atoms numbered as in the SMILES, hydrogens last, machine-learned potential, ±0.1 kcal/mol)

## C=Cc1cscc1Cl

conformer  shape             energy above the lowest (kcal/mol)
1          C1-C2-C3-C4 0°    0.00
2          C1-C2-C3-C4 180°  0.83

## CO[C@@](O)(CB(O)O)[C@@H]1CO1

conformer  shape                                                                                                                                                     energy above the lowest (kcal/mol)
1          C1-O2-C3-O4 -56°; O2-C3-O4-H15 -75°; O2-C3-C5-B6 50°; C3-C5-B6-O7 -24°; C5-B6-O7-H18 0°; hydrogen bond O4-H···O11 2.10 Å; hydrogen bond O7-H···O2 1.93 Å  0.00
2          C1-O2-C3-O4 60°; O2-C3-O4-H15 70°; O2-C3-C5-B6 -54°; C3-C5-B6-O7 124°; C5-B6-O7-H18 -4°; hydrogen bond O4-H···O8 2.00 Å                                   3.30
3          C1-O2-C3-O4 68°; O2-C3-O4-H15 41°; O2-C3-C5-B6 -171°; C3-C5-B6-O7 32°; C5-B6-O7-H18 -2°; hydrogen bond O7-H···O4 1.96 Å                                   5.76

## CO[C@@](O)(CB(O)O)[C@H]1CO1

conformer  shape                                                                                                                         energy above the lowest (kcal/mol)
1          C1-O2-C3-O4 58°; O2-C3-O4-H15 76°; O2-C3-C5-B6 -168°; C3-C5-B6-O7 158°; C5-B6-O7-H18 177°; hydrogen bond O8-H···O11 1.83 Å    0.00
2          C1-O2-C3-O4 60°; O2-C3-O4-H15 72°; O2-C3-C5-B6 -61°; C3-C5-B6-O7 28°; C5-B6-O7-H18 7°; hydrogen bond O7-H···O2 1.94 Å         2.52
3          C1-O2-C3-O4 57°; O2-C3-O4-H15 -161°; O2-C3-C5-B6 50°; C3-C5-B6-O7 87°; C5-B6-O7-H18 -179°; hydrogen bond O4-H···O11 2.12 Å    2.98
4          C1-O2-C3-O4 55°; O2-C3-O4-H15 151°; O2-C3-C5-B6 -178°; C3-C5-B6-O7 58°; C5-B6-O7-H18 -175°; hydrogen bond O4-H···O7 1.97 Å    4.83
5          C1-O2-C3-O4 -56°; O2-C3-O4-H15 168°; O2-C3-C5-B6 179°; C3-C5-B6-O7 -145°; C5-B6-O7-H18 -177°; hydrogen bond O4-H···O8 2.01 Å  9.81

## CC(=O)NCN[C@@H]1CC[C@@H]2CC[C@@H](C(F)(F)F)[C@@H]2O1

conformer  shape                                                                                                                         energy above the lowest (kcal/mol)
1          C1-C2-N4-C5 -171°; C2-N4-C5-N6 75°; N4-C5-N6-C7 76°; C5-N6-C7-C8 74°; C12-C13-C14-F15 -179°; hydrogen bond N4-H···O19 2.29 Å  0.00
2          C1-C2-N4-C5 -173°; C2-N4-C5-N6 68°; N4-C5-N6-C7 166°; C5-N6-C7-C8 176°; C12-C13-C14-F15 -60°                                  0.20
3          C1-C2-N4-C5 -176°; C2-N4-C5-N6 72°; N4-C5-N6-C7 165°; C5-N6-C7-C8 180°; C12-C13-C14-F15 -62°                                  0.88
4          C1-C2-N4-C5 -176°; C2-N4-C5-N6 67°; N4-C5-N6-C7 176°; C5-N6-C7-C8 -180°; C12-C13-C14-F15 -59°                                 1.42
5          C1-C2-N4-C5 -178°; C2-N4-C5-N6 -150°; N4-C5-N6-C7 -173°; C5-N6-C7-C8 62°; C12-C13-C14-F15 60°                                 2.42

## CC(=O)NCN[C@@H]1CC[C@@H]2CC[C@H](C(F)(F)F)[C@@H]2O1

conformer  shape                                                                                                                                                       energy above the lowest (kcal/mol)
1          C1-C2-N4-C5 177°; C2-N4-C5-N6 90°; N4-C5-N6-C7 -61°; C5-N6-C7-C8 -157°; C12-C13-C14-F15 -56°; N6 on C7 equatorial; C11 on C10 axial; C13 on C18 equatorial  0.00
2          C1-C2-N4-C5 -177°; C2-N4-C5-N6 65°; N4-C5-N6-C7 47°; C5-N6-C7-C8 170°; C12-C13-C14-F15 -46°                                                                 3.40
3          C1-C2-N4-C5 -8°; C2-N4-C5-N6 -72°; N4-C5-N6-C7 178°; C5-N6-C7-C8 179°; C12-C13-C14-F15 -172°; N6 on C7 equatorial; C11 on C10 axial; C13 on C18 equatorial  3.72
4          C1-C2-N4-C5 -176°; C2-N4-C5-N6 68°; N4-C5-N6-C7 166°; C5-N6-C7-C8 174°; C12-C13-C14-F15 -170°                                                               4.79
5          C1-C2-N4-C5 -170°; C2-N4-C5-N6 99°; N4-C5-N6-C7 92°; C5-N6-C7-C8 68°; C12-C13-C14-F15 70°; N6 on C7 equatorial; C11 on C10 axial; C13 on C18 equatorial     5.23

## NC(=O)c1cccc(NC(=O)CC(=O)O)c1

conformer  shape                                                                                                                              energy above the lowest (kcal/mol)
1          H17-N1-C2-O3 8°; N1-C2-C4-C5 168°; C7-C8-N9-C10 -174°; C8-N9-C10-O11 -1°; N9-C10-C12-C13 7°; hydrogen bond N9-H···O14 1.88 Å       0.00
2          H17-N1-C2-O3 -9°; N1-C2-C4-C5 20°; C7-C8-N9-C10 -1°; C8-N9-C10-O11 0°; N9-C10-C12-C13 10°; hydrogen bond N9-H···O14 1.89 Å         0.48
3          H17-N1-C2-O3 158°; N1-C2-C4-C5 159°; C7-C8-N9-C10 0°; C8-N9-C10-O11 -1°; N9-C10-C12-C13 -22°; hydrogen bond N9-H···O14 1.91 Å      1.08
4          H17-N1-C2-O3 162°; N1-C2-C4-C5 163°; C7-C8-N9-C10 -159°; C8-N9-C10-O11 -4°; N9-C10-C12-C13 145°; hydrogen bond O15-H···O11 1.74 Å  2.04
5          H17-N1-C2-O3 -161°; N1-C2-C4-C5 18°; C7-C8-N9-C10 -4°; C8-N9-C10-O11 0°; N9-C10-C12-C13 -48°                                       2.66